Conformers (calculated, isolated molecules, atoms numbered as in the SMILES, hydrogens last, machine-learned potential, ±0.1 kcal/mol)

OCC#CC1CCCCC1:

conformer: shape | relative energy (kcal/mol)
1: H11-O1-C2-C3 46°; C4 on C5 equatorial | 0.00
2: H11-O1-C2-C3 -179°; C4 on C5 equatorial | 1.67
3: H11-O1-C2-C3 180°; C4 on C5 equatorial | 1.69
4: H11-O1-C2-C3 -45° | 6.18
5: H11-O1-C2-C3 -48° | 6.21

CC(C)c1nc2ccc(C3CC3)cc2[nH]1:

1: C1-C2-C4-N5 -61°; C8-C9-C10-C11 -35° | 0.00
2: C1-C2-C4-N5 61°; C8-C9-C10-C11 -145° | 0.19
3: C1-C2-C4-N5 -118°; C8-C9-C10-C11 -144° | 0.37
4: C1-C2-C4-N5 111°; C8-C9-C10-C11 -53° | 0.74
5: C1-C2-C4-N5 -124°; C8-C9-C10-C11 -64° | 0.85

C=Cc1ccc(C(N)=O)cn1:

1: C1-C2-C3-C4 -180°; C5-C6-C7-N8 -162°; C6-C7-N8-H17 173° | 0.00
2: C1-C2-C3-C4 -179°; C5-C6-C7-N8 -19°; C6-C7-N8-H17 -23° | 0.74
3: C1-C2-C3-C4 6°; C5-C6-C7-N8 -21°; C6-C7-N8-H17 -172° | 1.51

19
C=Cc1ccc(C(N)=O)cn1 conformer 1, 0.00 kcal/mol
C 2.5488 -1.8639 -1.9797
C 1.9539 -1.9741 -0.7896
C 0.9767 -1.0092 -0.2697
C 0.4125 -1.2022 0.9951
C -0.5092 -0.2892 1.4746
C -0.8582 0.7925 0.6728
C -1.8516 1.7766 1.1958
N -2.4377 2.5907 0.2708
O -2.1006 1.8586 2.3835
C -0.2324 0.9099 -0.5683
N 0.6604 0.0442 -1.0380
H 2.3262 -1.0295 -2.6282
H 3.2611 -2.6036 -2.3123
H 2.1815 -2.8121 -0.1425
H 0.7042 -2.0593 1.5854
H -0.9630 -0.3887 2.4502
H -3.1866 3.1696 0.6073
H -2.4507 2.3305 -0.6970
H -0.4353 1.7594 -1.2099

19
C=Cc1ccc(C(N)=O)cn1 conformer 2, 0.74 kcal/mol
C -0.7734 0.1686 -3.7296
C -0.2900 -0.6614 -2.8023
C -0.1182 -0.2969 -1.3906
C 0.4061 -1.2259 -0.4907
C 0.5634 -0.8700 0.8399
C 0.1961 0.4099 1.2376
C 0.3243 0.9257 2.6314
N 0.4490 -0.0191 3.6120
O 0.3454 2.1166 2.8740
C -0.3071 1.2753 0.2621
N -0.4712 0.9436 -1.0118
H -1.0655 1.1741 -3.4647
H -0.8802 -0.1501 -4.7555
H 0.0024 -1.6689 -3.0713
H 0.6934 -2.2079 -0.8389
H 0.9941 -1.5721 1.5409
H 0.1123 -0.9500 3.4532
H 0.4039 0.3286 4.5538
H -0.5847 2.2801 0.5507

19
C=Cc1ccc(C(N)=O)cn1 conformer 3, 1.51 kcal/mol
C 1.0960 3.1123 -1.8153
C 1.6542 2.0851 -1.1690
C 0.9384 0.9517 -0.5686
C -0.4401 0.7603 -0.7062
C -1.0346 -0.3295 -0.0965
C -0.2404 -1.2125 0.6320
C -0.7604 -2.4268 1.3255
N -2.0995 -2.4277 1.6037
O -0.0408 -3.3667 1.6006
C 1.1268 -0.9531 0.6962
N 1.7099 0.0974 0.1233
H 1.7084 3.9033 -2.2213
H 0.0275 3.2001 -1.9542
H 2.7274 2.0406 -1.0394
H -1.0319 1.4467 -1.2930
H -2.0952 -0.5045 -0.2175
H -2.4185 -3.1835 2.1844
H -2.5931 -1.5579 1.6751
H 1.7659 -1.6352 1.2401

O=C(C[SiH3])SCc1ccccc1:

1: O1-C2-C3-Si4 -77°; O1-C2-S5-C6 6°; C2-S5-C6-C7 86°; S5-C6-C7-C8 82° | 0.00
2: O1-C2-C3-Si4 -78°; O1-C2-S5-C6 8°; C2-S5-C6-C7 81°; S5-C6-C7-C8 75° | 0.05
3: O1-C2-C3-Si4 79°; O1-C2-S5-C6 -1°; C2-S5-C6-C7 93°; S5-C6-C7-C8 89° | 0.30
4: O1-C2-C3-Si4 -73°; O1-C2-S5-C6 3°; C2-S5-C6-C7 -176°; S5-C6-C7-C8 -91° | 1.10
5: O1-C2-C3-Si4 -76°; O1-C2-S5-C6 2°; C2-S5-C6-C7 -163°; S5-C6-C7-C8 -96° | 1.17

COC(=O)c1cocc1F:

1: C1-O2-C3-O4 0°; O2-C3-C5-C6 -179° | 0.00
2: C1-O2-C3-O4 0°; O2-C3-C5-C6 0° | 0.39

15
COC(=O)c1cocc1F conformer 1, 0.00 kcal/mol
C -2.8241 0.5087 -0.1974
O -1.4736 0.3767 0.2626
C -0.6207 -0.0756 -0.6627
O -0.9315 -0.3534 -1.7947
C 0.7452 -0.1921 -0.1357
C 1.8095 -0.6127 -0.8724
O 2.9374 -0.6194 -0.1398
C 2.6143 -0.1924 1.1173
C 1.2904 0.0768 1.1602
F 0.6214 0.5115 2.2166
H -3.2077 -0.4567 -0.5160
H -2.8712 1.2041 -1.0309
H -3.3819 0.8843 0.6518
H 1.8871 -0.9227 -1.8977
H 3.4054 -0.1371 1.8388

15
COC(=O)c1cocc1F conformer 2, 0.39 kcal/mol
C 0.8178 -2.4138 1.4123
O 0.1180 -1.2174 1.0526
C 0.5928 -0.6156 -0.0526
O 1.5261 -1.0245 -0.6929
C -0.1768 0.5928 -0.3671
C -1.2420 1.0944 0.3163
O -1.7040 2.2188 -0.2605
C -0.9247 2.4702 -1.3550
C 0.0149 1.5039 -1.4535
F 0.9468 1.4155 -2.3862
H 0.7623 -3.1402 0.6063
H 0.3188 -2.7846 2.2997
H 1.8608 -2.1925 1.6216
H -1.7517 0.7550 1.1981
H -1.1590 3.3380 -1.9391

CC/C=C/c1ccc(Cl)cc1:

1: C1-C2-C3-C4 -118°; C3-C4-C5-C6 -10° | 0.00
2: C1-C2-C3-C4 -1°; C3-C4-C5-C6 -168° | 0.17